Bond dissociation enthalpy by substituent, calculated (gas phase, 298.15 K, ±0.5 kcal/mol)

substituent: molecule; product; bond dissociation enthalpy (kcal/mol)
mercapto: CC(C)(C)COC(=O)CS; [CH2]C(C)(C)C + [O]C(=O)CS; 91.2
methoxy: COCC(=O)OCC(C)(C)C; COCC([O])=O + [CH2]C(C)(C)C; 91.8
acetyl: CC(=O)CC(=O)OCC(C)(C)C; CC(=O)CC([O])=O + [CH2]C(C)(C)C; 92.0
trifluoromethyl: CC(C)(C)COC(=O)CC(F)(F)F; [CH2]C(C)(C)C + [O]C(=O)CC(F)(F)F; 93.0
carbamoyl: CC(C)(C)COC(=O)CC(N)=O; [CH2]C(C)(C)C + NC(=O)CC([O])=O; 93.3
dimethoxyphosphoryloxy: COP(=O)(OC)OCC(=O)OCC(C)(C)C; COP(=O)(OC)OCC([O])=O + [CH2]C(C)(C)C; 93.8
cyano: CC(C)(C)COC(=O)CC#N; [CH2]C(C)(C)C + N#CCC([O])=O; 93.9
methylsulfonyl: CC(C)(C)COC(=O)CS(C)(=O)=O; [CH2]C(C)(C)C + CS(=O)(=O)CC([O])=O; 94.4

isopropyl: Cc1ccc(C(N)(O)CC(C)C)cc1; Cc1ccc([C](N)CC(C)C)cc1 + [OH]; 82.1
ethyl: CCCC(N)(O)c1ccc(C)cc1; CCC[C](N)c1ccc(C)cc1 + [OH]; 84.2
cyclobutyl: Cc1ccc(C(N)(O)CC2CCC2)cc1; Cc1ccc([C](N)CC2CCC2)cc1 + [OH]; 84.2
H: Cc1ccc(C(C)(N)O)cc1; C[C](N)c1ccc(C)cc1 + [OH]; 84.3
4-aminophenyl: Cc1ccc(C(N)(O)Cc2ccc(N)cc2)cc1; Cc1ccc([C](N)Cc2ccc(N)cc2)cc1 + [OH]; 86.0
carbamoyl: Cc1ccc(C(N)(O)CC(N)=O)cc1; Cc1ccc([C](N)CC(N)=O)cc1 + [OH]; 86.1

vinyl: C=CC(O)C(=O)OCCl; C=CC(O)C(=O)O[CH]Cl + [H]; 98.0
benzyl: O=C(OCCl)C(O)Cc1ccccc1; O=C(O[CH]Cl)C(O)Cc1ccccc1 + [H]; 98.4
acetoxy: CC(=O)OC(O)C(=O)OCCl; CC(=O)OC(O)C(=O)O[CH]Cl + [H]; 98.5
ethynyl: C#CC(O)C(=O)OCCl; C#CC(O)C(=O)O[CH]Cl + [H]; 99.0
bromo: O=C(OCCl)C(O)Br; O=C(O[CH]Cl)C(O)Br + [H]; 99.1
tert-butyl: CC(C)(C)C(O)C(=O)OCCl; CC(C)(C)C(O)C(=O)O[CH]Cl + [H]; 99.2
aminomethyl: NCC(O)C(=O)OCCl; NCC(O)C(=O)O[CH]Cl + [H]; 100.2
amino: NC(O)C(=O)OCCl; NC(O)C(=O)O[CH]Cl + [H]; 100.3